Reaction enthalpies from bond strengths (computed, isolated molecules, 298.15 K, bond dissociation enthalpies in kcal/mol, ±0.6 kcal/mol)

CC(C)c1nc2ccc([N+](=O)[O-])cc2[nH]1 + C -> C[N+](=O)[O-] + CC(C)c1nc2ccccc2[nH]1; broken N-C in CC(C)c1nc2ccc([N+](=O)[O-])cc2[nH]1 75.3, C-H in C 104.7; formed N-C in C[N+](=O)[O-] 60.5, C-H in CC(C)c1nc2ccccc2[nH]1 113.0; ΔH 180.0 - 173.5 = 6.5 kcal/mol

CC(C)c1nc2ccccc2[nH]1 + S -> CS + CCc1nc2ccccc2[nH]1; broken C-C in CC(C)c1nc2ccccc2[nH]1 76.4, S-H in S 90.9; formed C-S in CS 74.4, C-H in CCc1nc2ccccc2[nH]1 86.8; ΔH 167.3 - 161.2 = 6.1 kcal/mol

CCc1ccc2nc(C(=O)OC)[nH]c2c1 + BrBr -> Br + COC(=O)c1nc2ccc(C(C)Br)cc2[nH]1; broken H-C in CCc1ccc2nc(C(=O)OC)[nH]c2c1 86.5, Br-Br in BrBr 46.0; formed H-Br in Br 87.2, C-Br in COC(=O)c1nc2ccc(C(C)Br)cc2[nH]1 57.7; ΔH 132.5 - 144.9 = -12.4 kcal/mol